Geometry, computed (gas phase, Å, at the energy minimum)

27
C10H12N4O
H 0.7251 -1.9941 2.9171
N -3.1304 2.0492 -1.8535
C 0.6193 -0.6782 1.2402
H 2.6360 -1.0584 0.5128
H 1.4109 -1.0303 -0.7339
H -0.1039 -3.9493 1.6465
C 0.0340 -2.9966 1.1382
C -0.2837 1.0045 -0.1561
N 0.8684 1.6109 -0.1341
H 1.0660 0.1277 1.8158
C -1.1936 2.7479 -1.6038
H 0.2471 4.3261 -2.1014
C 0.0415 -1.8013 2.0871
H 2.1654 -3.2942 1.0984
C 1.3950 -2.8748 0.4496
H -0.9315 -1.5376 2.4960
N -2.6356 1.1111 -1.0741
H -0.7712 -2.8792 0.4116
C 0.0602 3.4041 -1.5753
H 2.0114 3.2181 -0.7575
N -2.3512 3.0563 -2.2180
C -1.3744 1.5450 -0.8978
C 1.0235 2.7860 -0.8324
O -0.5009 -0.1300 0.5064
H -4.0846 2.0019 -2.1673
H 1.4421 -3.4073 -0.4983
C 1.6152 -1.3575 0.2837

Structure: c1cc2n[nH]nc2c(OC2CCCC2)n1